## Calculated conformers (gas phase, atoms numbered as in the SMILES, hydrogens last, ±0.1 kcal/mol)

### C#CCC(=O)/C(=C/C=C)C(=C)C

conformer: shape | ΔE (kcal/mol)
1: C2-C3-C4-O5 105°; C3-C4-C6-C7 160°; C6-C7-C8-C9 179°; C4-C6-C10-C11 103° | 0.00
2: C2-C3-C4-O5 107°; C3-C4-C6-C7 155°; C6-C7-C8-C9 179°; C4-C6-C10-C11 106° | 0.01
3: C2-C3-C4-O5 -92°; C3-C4-C6-C7 -170°; C6-C7-C8-C9 -179°; C4-C6-C10-C11 92° | 0.24
4: C2-C3-C4-O5 89°; C3-C4-C6-C7 174°; C6-C7-C8-C9 180°; C4-C6-C10-C11 -96° | 0.26
5: C2-C3-C4-O5 3°; C3-C4-C6-C7 -166°; C6-C7-C8-C9 -180°; C4-C6-C10-C11 -99° | 0.37

### C#CCC(=O)/C(=C\C=C)C(=C)C

1: C2-C3-C4-O5 106°; C3-C4-C6-C7 106°; C6-C7-C8-C9 -180°; C4-C6-C10-C11 -12° | 0.00
2: C2-C3-C4-O5 143°; C3-C4-C6-C7 118°; C6-C7-C8-C9 -179°; C4-C6-C10-C11 -23° | 0.17
3: C2-C3-C4-O5 -8°; C3-C4-C6-C7 93°; C6-C7-C8-C9 -178°; C4-C6-C10-C11 -7° | 0.23
4: C2-C3-C4-O5 114°; C3-C4-C6-C7 134°; C6-C7-C8-C9 -179°; C4-C6-C10-C11 123° | 1.39
5: C2-C3-C4-O5 -129°; C3-C4-C6-C7 71°; C6-C7-C8-C9 38°; C4-C6-C10-C11 -8° | 2.63

### C#CCC(=O)/C(=C/C=C)C(N)=O

1: C2-C3-C4-O5 124°; C3-C4-C6-C7 -16°; C6-C7-C8-C9 180°; C4-C6-C10-N11 24°; C6-C10-N11-H20 -14°; hydrogen bond N11-H···O5 1.91 Å | 0.00
2: C2-C3-C4-O5 102°; C3-C4-C6-C7 14°; C6-C7-C8-C9 -179°; C4-C6-C10-N11 -26°; C6-C10-N11-H20 16°; hydrogen bond N11-H···O5 1.91 Å | 0.00
3: C2-C3-C4-O5 -10°; C3-C4-C6-C7 17°; C6-C7-C8-C9 -179°; C4-C6-C10-N11 -27°; C6-C10-N11-H20 16°; hydrogen bond N11-H···O5 1.91 Å | 1.15
4: C2-C3-C4-O5 122°; C3-C4-C6-C7 171°; C6-C7-C8-C9 178°; C4-C6-C10-N11 133°; C6-C10-N11-H20 -21° | 1.79
5: C2-C3-C4-O5 5°; C3-C4-C6-C7 -177°; C6-C7-C8-C9 179°; C4-C6-C10-N11 123°; C6-C10-N11-H20 -6° | 3.30